# Calculated length of the C=O bond by substituent (isolated molecules)

substituent: molecule, length of the C=O bond (Å)
cyano: N#CN(CO)C(=O)O, 1.198
nitro: O=C(O)N(CO)[N+](=O)[O-], 1.200
difluoromethyl: O=C(O)N(CO)C(F)F, 1.210
H: O=C(O)NCO, 1.212
2-furyl: O=C(O)N(CO)c1ccco1, 1.212
phenyl: O=C(O)N(CO)c1ccccc1, 1.215
dimethylphosphino: CP(C)N(CO)C(=O)O, 1.216